Enthalpies of homolysis of N#Cc1cccc(OCCO)c1, calculated (gas phase, 298.15 K, ±2 kJ/mol):

| bond | radicals formed | enthalpy of homolysis (kJ/mol) |
| --- | --- | --- |
| C-C | [C]#N + OCCOc1c[c]ccc1 | 558.3 |
| C-O | N#Cc1c[c]ccc1 + [O]CCO | 429.8 |
| C-O | N#Cc1cccc([O])c1 + [CH2]CO | 297.4 |
| C-C | [CH2]Oc1cccc(C#N)c1 + [CH2]O | 362.0 |
| C-O | [CH2]COc1cccc(C#N)c1 + [OH] | 400.4 |
| C-H | N#Cc1[c]ccc(OCCO)c1 + [H] | 483.5 |
| C-H | N#Cc1c[c]cc(OCCO)c1 + [H] | 474.6 |
| C-H | N#Cc1cc[c]c(OCCO)c1 + [H] | 474.2 |
| C-H | N#Cc1cccc(O[CH]CO)c1 + [H] | 409.3 |
| C-H | N#Cc1cccc(OC[CH]O)c1 + [H] | 402.1 |
| O-H | N#Cc1cccc(OCC[O])c1 + [H] | 448.3 |
| C-H | N#Cc1[c]c(OCCO)ccc1 + [H] | 479.6 |